# Reaction enthalpies from bond strengths, computed (isolated molecules, 298.15 K, bond dissociation enthalpies in kJ/mol, ±3 kJ/mol)

NC(=O)CC(=O)C=CCC(=O)O + O → NC(=O)CC(=O)C=CCO + O=CO; broken C-C in NC(=O)CC(=O)C=CCC(=O)O 312.3, O-H in O 496.4; formed C-O in NC(=O)CC(=O)C=CCO 321.1, C-H in O=CO 411.6; ΔH 808.7 - 732.7 = 76.0 kJ/mol

C[Si](C)(C)C1(NS(=O)(=O)c2cc[nH]c2)CCOCOCC1 + CCl → C + C[Si](C)(C)C1(NS(=O)(=O)c2c[nH]c(Cl)c2)CCOCOCC1; broken H-C in C[Si](C)(C)C1(NS(=O)(=O)c2cc[nH]c2)CCOCOCC1 502.6, C-Cl in CCl 349.7; formed H-C in C 438.0, C-Cl in C[Si](C)(C)C1(NS(=O)(=O)c2c[nH]c(Cl)c2)CCOCOCC1 413.5; ΔH 852.3 - 851.5 = 0.8 kJ/mol